Geometry and vibrations (calculated, gas phase, Å, at the energy minimum):

CO[C@@H]1CC[C@@H](OC(F)(F)F)[C@H]2CCCC[C@H]21, C12H19F3O2

36
CO[C@@H]1CC[C@@H](OC(F)(F)F)[C@H]2CCCC[C@H]21 C12H19F3O2
H -2.0937 -2.3045 -0.2249
H 2.9395 0.8733 -0.1042
C 0.9605 0.1523 -0.5370
H 0.0324 -2.8181 0.9819
H 0.7521 -0.5127 1.5132
C -0.4621 0.7138 -0.7071
H 0.1088 3.3679 -0.1540
C 2.6265 -2.1477 1.7510
H 3.6896 -2.3706 1.7314
C -3.4311 -0.1866 -2.2119
O -2.7682 0.1183 -1.1000
C 0.0132 -2.0513 0.2076
H 1.2532 -0.3373 -1.4727
O 2.3350 -1.4211 0.5792
C -1.4047 -1.5092 0.0572
H 1.5608 1.5758 1.8408
C -1.4246 -0.4269 -1.0023
H 2.4010 -1.5563 2.6441
C 1.9465 1.2896 -0.2645
F -3.5631 -1.5096 -2.3959
C 1.5249 2.1588 0.9161
C 0.1154 2.7035 0.7155
H 1.9976 1.9168 -1.1593
H -0.4536 1.3653 -1.5876
H -1.1601 -0.8644 -1.9673
C -0.8842 1.5742 0.4862
H -0.9500 0.9674 1.3927
H 2.2343 2.9781 1.0401
H -0.1901 3.3028 1.5741
H 2.0723 -3.0878 1.8043
F -2.8353 0.2842 -3.3182
H -1.7599 -1.0934 1.0015
H -1.8805 1.9761 0.3050
F -4.6411 0.3413 -2.1426
H 0.3355 -2.5240 -0.7244
C 1.0033 -0.9381 0.5321

Vibrational wavenumbers, cm⁻¹: 15, 49, 55, 67, 100, 143, 155, 194, 199, 226, 258, 279, 285, 320, 355, 374, 408, 453, 456, 480, 490, 528, 546, 609, 618, 634, 670, 694, 788, 812, 856, 868, 884, 887, 909, 940, 958, 999, 1023, 1036, 1048, 1059, 1064, 1076, 1110, 1121, 1130, 1157, 1166, 1175, 1184, 1188, 1203, 1230, 1235, 1247, 1270, 1284, 1288, 1320, 1329, 1334, 1343, 1348, 1351, 1360, 1372, 1387, 1388, 1394, 1401, 1420, 1426, 1435, 1480, 1489, 1496, 1498, 1500, 1502, 1510, 1512, 1519, 2978, 2999, 3009, 3016, 3019, 3025, 3031, 3034, 3040, 3054, 3059, 3061, 3076, 3080, 3094, 3098, 3104, 3108, 3136
Zero-point energy: 807.4 kJ/mol
Entropy at 298.15 K (vibrations below 60 cm^-1 counted as 60): 529.2 J/(mol K)
Rotational constants (GHz): 0.790, 0.278, 0.230

CO[C@@H]1CC[C@H](OC(F)(F)F)[C@@H]2CCCC[C@@H]21, C12H19F3O2

36
CO[C@@H]1CC[C@H](OC(F)(F)F)[C@@H]2CCCC[C@@H]21 C12H19F3O2
H 1.0665 2.6801 -0.9840
O 1.4418 -2.4754 -0.4965
H 2.1739 1.4052 2.4189
H -0.2461 0.9727 -1.8636
H -0.0488 2.2567 1.8113
H 0.5174 -0.2905 1.6842
C 1.8529 1.3669 1.3773
F 2.9557 -1.9257 -2.0369
H -3.4647 1.6315 1.1351
C 0.9297 -0.0870 -0.4324
H -2.2712 1.2704 -0.7364
C 2.2542 -2.9112 -1.4542
H -1.1204 -2.8681 -0.7024
H 1.1764 3.4150 1.3099
C 1.3547 -0.0340 1.0348
O -1.6530 0.6315 1.1102
C -2.9777 0.7563 1.5759
H 0.4225 -1.4690 -1.9925
C 0.2657 2.3472 -0.3169
H 2.1445 -0.7656 1.2041
F 1.6014 -3.5366 -2.4471
C -0.8703 -1.8693 -0.3461
C 0.4781 -1.4655 -0.9008
H -0.8206 -1.9059 0.7426
C 0.7776 2.4165 1.1212
C -0.1613 0.9464 -0.7702
H -1.9778 -0.8402 -1.8839
H -2.9039 -1.1428 -0.4299
H 2.7338 1.5898 0.7660
C -1.9171 -0.8552 -0.7921
H -0.5662 3.0419 -0.4566
C -1.5640 0.5480 -0.3059
H -2.9257 0.8818 2.6540
H 1.8107 0.1817 -1.0252
H -3.5804 -0.1282 1.3553
F 3.1116 -3.7691 -0.9273

Vibrational wavenumbers, cm⁻¹: 20, 44, 58, 71, 108, 131, 167, 191, 206, 225, 267, 287, 295, 322, 347, 365, 392, 442, 468, 473, 489, 507, 609, 614, 635, 659, 687, 724, 775, 814, 844, 859, 875, 898, 902, 916, 969, 979, 1000, 1020, 1046, 1062, 1075, 1093, 1096, 1120, 1135, 1143, 1165, 1171, 1178, 1184, 1199, 1221, 1236, 1255, 1273, 1284, 1295, 1328, 1329, 1333, 1348, 1352, 1369, 1372, 1378, 1386, 1392, 1393, 1404, 1413, 1426, 1438, 1478, 1485, 1489, 1492, 1496, 1503, 1507, 1510, 1518, 2970, 2994, 3000, 3011, 3014, 3019, 3035, 3045, 3047, 3056, 3059, 3060, 3062, 3076, 3093, 3106, 3110, 3113, 3134
Zero-point energy: 807.6 kJ/mol
Entropy at 298.15 K (vibrations below 60 cm^-1 counted as 60): 526.6 J/(mol K)
Rotational constants (GHz): 0.807, 0.299, 0.253